Distorted molecules: computed positions (Å) and forces (meV/Å, ±9); atoms in the order of the SMILES, hydrogens last

CO/C=C/C=C\C=C\c1ccccc1:

Energy above the relaxed shape: 1806 meV

28
positions, forces
C -4.342 1.506 1.223 -2283 -3953 2622
O -3.979 2.560 2.064 495 -160 -1080
C -2.646 2.768 2.027 -268 3588 2767
C -1.651 2.125 1.483 718 -4101 -2351
C -0.236 2.387 1.662 -3093 251 -94
C 0.797 1.745 1.162 2029 1378 1059
C 0.826 0.599 0.379 -2067 -1593 -1204
C 1.903 -0.001 -0.112 2267 645 842
C 1.939 -1.193 -0.925 1470 -1563 -1118
C 0.844 -2.069 -1.236 -1782 2977 984
C 0.870 -3.098 -2.129 5978 1585 920
C 2.219 -3.485 -2.626 -6478 -846 138
C 3.210 -2.700 -2.340 5206 1744 934
C 3.176 -1.584 -1.479 -995 538 325
H -5.477 1.291 1.353 1910 880 -484
H -3.884 0.502 1.616 -537 1638 -492
H -4.042 1.534 0.216 270 839 -1332
H -2.392 3.679 2.640 -427 -960 -611
H -1.894 1.180 0.913 264 1175 526
H -0.122 3.215 2.274 896 1580 1067
H 1.724 2.231 1.482 176 -603 -398
H -0.155 0.146 0.113 642 423 241
H 2.914 0.470 0.193 -1527 -917 -755
H -0.133 -1.666 -0.802 1107 -1164 -652
H 0.052 -3.643 -2.221 -3429 -2525 -924
H 2.256 -4.365 -3.207 460 -649 -619
H 4.214 -2.995 -2.682 -456 209 9
H 4.088 -1.012 -1.236 -549 -414 -321

CN(CC1CC1)C(=O)CS:

Energy above the relaxed shape: 625 meV

23
positions, forces
C 0.577 -1.762 -0.591 52 8 32
N 0.480 -0.553 0.204 105 -7 80
C -0.782 -0.301 0.884 -822 -707 -1142
C -1.930 -0.027 -0.144 2926 7589 6446
C -1.940 1.475 -0.583 -570 -1343 -174
C -2.959 1.005 0.419 406 -882 -1048
C 1.431 0.413 0.211 3 -66 -53
O 1.311 1.466 0.825 0 46 47
C 2.713 0.147 -0.555 -15 11 20
S 3.854 -0.898 0.395 4 3 2
H -0.108 -2.498 -0.176 -7 -6 12
H 0.305 -1.596 -1.635 -12 16 -19
H 1.579 -2.181 -0.539 -18 4 -2
H -0.609 0.516 1.581 -294 108 -279
H -1.044 -1.194 1.454 119 -38 100
H -2.210 -0.713 -0.742 -1958 -4596 -4059
H -2.269 1.631 -1.599 -105 218 13
H -1.168 2.146 -0.237 182 -282 14
H -3.969 0.843 0.079 -122 220 -11
H -2.872 1.377 1.430 131 -292 39
H 3.173 1.109 -0.754 -1 1 -3
H 2.548 -0.372 -1.496 0 -10 -10
H 3.851 -0.128 1.489 -2 2 -6

CC(=O)OC#CCC#N:

Energy above the relaxed shape: 1878 meV

14
positions, forces
C -0.289 2.932 1.503 31 -24 -5
C -0.118 1.910 0.430 -10 29 47
O 0.179 2.070 -0.709 8 -2 -33
O -0.371 0.641 0.964 1 -37 -22
C -0.239 -0.368 0.132 -5 85 74
C -0.135 -1.326 -0.580 7 -81 -61
C -0.002 -2.478 -1.472 -41 110 36
C 0.925 -3.489 -0.950 7834 -8804 4298
N 1.790 -4.462 -0.475 -7781 8754 -4272
H -0.128 3.918 1.085 2 16 -9
H -1.287 2.855 1.926 -28 0 8
H 0.425 2.739 2.301 -1 0 -5
H 0.362 -2.151 -2.446 30 0 -49
H -0.969 -2.953 -1.630 -47 -43 -7

C=CS(=O)(=O)CCC1CCC1:

Energy above the relaxed shape: 1057 meV

25
positions, forces
C 3.084 1.625 1.806 -3826 -941 1172
C 2.040 2.257 1.258 -694 751 412
S 0.334 1.975 1.868 3473 -3161 -3316
O -0.263 3.200 2.054 -1955 3892 1078
O 0.451 0.987 2.875 -369 -730 1076
C -0.414 1.245 0.394 -1162 -2164 3022
C 0.178 -0.158 0.082 -1515 2618 -3607
C -0.614 -0.729 -1.157 903 933 2487
C -2.059 -1.193 -0.910 -1921 2222 1734
C -1.776 -2.333 -1.784 -353 -2896 -2881
C -0.246 -2.151 -1.534 -346 145 -2238
H 2.856 0.876 2.597 475 558 -718
H 4.022 1.836 1.497 2885 492 -708
H 2.112 3.107 0.554 39 -725 294
H -0.345 1.934 -0.389 83 1048 -1175
H -1.509 1.144 0.759 1526 172 -833
H 0.148 -0.761 0.904 -337 -1726 2118
H 1.192 -0.054 -0.241 833 143 -41
H -0.551 -0.021 -1.983 25 -134 -85
H -2.214 -1.529 0.170 271 548 -1297
H -2.919 -0.470 -1.189 1336 -1201 476
H -2.038 -2.155 -2.876 470 191 1214
H -2.257 -3.322 -1.601 439 616 277
H 0.093 -2.718 -0.707 345 -509 868
H 0.460 -2.257 -2.393 -624 -137 670

COC(=O)CC#Cc1ccco1:

Energy above the relaxed shape: 894 meV

20
positions, forces
C 0.959 2.555 3.817 23 8 20
O 1.627 1.861 2.756 -18 3 15
C 0.802 1.264 1.881 -58 238 346
O -0.396 1.292 1.957 155 -33 -53
C 1.620 0.570 0.812 2759 2283 3342
C 0.870 -0.052 -0.098 -7832 -6692 -9805
C 0.140 -0.677 -1.014 4506 3865 5665
C -0.665 -1.329 -1.975 299 160 217
C -2.015 -1.438 -2.115 -194 -17 -11
C -2.232 -2.223 -3.288 0 17 23
C -1.001 -2.527 -3.768 -14 -6 -17
O -0.030 -1.994 -2.987 30 -26 -23
H 0.334 1.869 4.382 3 -7 2
H 1.749 2.959 4.440 -18 -5 -10
H 0.340 3.351 3.414 -6 9 -7
H 2.257 1.322 0.344 169 159 124
H 2.291 -0.130 1.310 169 59 190
H -2.749 -1.009 -1.456 25 -8 -15
H -3.174 -2.518 -3.713 2 -2 1
H -0.660 -3.089 -4.617 2 -3 -5

O=CC=C=CCB(O)O:

Energy above the relaxed shape: 154 meV

16
positions, forces
O -3.072 -3.108 1.264 -169 -885 -19
C -2.553 -2.048 1.065 -345 1898 259
C -1.105 -1.790 1.051 681 -1634 177
C -0.623 -0.596 0.834 -32 104 -201
C -0.210 0.612 0.581 -73 806 1170
C 0.087 1.177 -0.761 1953 -487 358
B 1.681 1.236 -1.045 -398 -648 710
O 2.134 2.082 -1.996 686 -180 -144
O 2.593 0.437 -0.377 -707 54 40
H -3.168 -1.103 0.952 337 -666 -110
H -0.439 -2.666 1.228 -566 760 -178
H -0.055 1.260 1.473 -81 -403 -704
H -0.294 2.157 -0.872 -567 996 -81
H -0.329 0.553 -1.516 -458 -461 -712
H 3.085 1.932 -2.124 -444 256 -14
H 2.190 -0.146 0.291 184 489 -548